Bonds broken and formed (calculated, gas phase, 298.15 K, bond dissociation enthalpies in kcal/mol, machine-learned potential, ±0.5 kcal/mol)

N#CCNCCO + Br → N#CCNCCBr + O; broken C-O in N#CCNCCO 95.5, Br-H in Br 87.2; formed C-Br in N#CCNCCBr 70.6, O-H in O 118.6; ΔH 182.7 - 189.2 = -6.5 kcal/mol